Enthalpies of isomers of C7H4N2O3, calculated (isolated molecules, 298.15 K, machine-learned potential, ±2 kJ/mol)

isomer: enthalpy above the lowest of these (kJ/mol)
- O=[N+]([O-])c1cccc2ocnc12: 0
- O=[N+]([O-])c1ccc(C#[N+][O-])cc1: 213
- C#Cc1cccnc1O[N+](=O)[O-]: 266